Vibrations of C[C@@H](CBr)C(=O)O, C4H7BrO2 (computed, gas phase, harmonic)

Harmonic vibrations (cm^-1): 38, 79, 158, 228, 244, 275, 320, 481, 610, 624, 680, 771, 792, 894, 953, 1053, 1089, 1149, 1156, 1220, 1264, 1310, 1349, 1409, 1439, 1472, 1505, 1513, 1819, 3045, 3096, 3106, 3130, 3132, 3177, 3763
Zero-point energy: 289 kJ/mol
Entropy at 298.15 K (vibrations below 60 cm^-1 counted as 60): 380.9 J/(mol K)
Rotational constants (GHz): 2.824, 1.002, 0.860